Geometry and vibrations, computed (gas phase, Å, at the energy minimum)

**NC(=O)/C=N/Cc1ccc(N)cc1, C9H11N3O**

24
C9H11N3O
C -1.3133 -1.0912 0.0919
N 0.8995 0.5514 2.0553
C -1.7238 -0.5113 -2.2171
C -0.5405 0.6121 1.7801
C -1.6767 -1.4616 -1.1952
H 4.4957 0.4504 2.9327
C 1.6992 0.1779 1.1454
H -1.7941 -0.2686 -4.2300
H -1.9309 -2.4913 -1.4112
N 3.5303 0.4837 2.6682
N -2.1432 -0.8659 -3.4994
H -1.2779 -1.8446 0.8689
H -1.4549 1.5664 -2.6912
H -0.8016 2.2054 -0.4090
H -2.0070 -1.8370 -3.7251
H 1.4118 -0.1140 0.1358
H 2.8137 0.7603 3.3145
H -1.0139 -0.0251 2.5289
C -0.9913 0.2287 0.4018
C -1.0476 1.1725 -0.6225
C 3.1734 0.1106 1.4225
H -0.8448 1.6343 2.0113
C -1.4095 0.8151 -1.9134
O 3.9471 -0.2584 0.5569

Vibrational wavenumbers, cm⁻¹: 35, 40, 48, 131, 147, 190, 197, 279, 285, 302, 328, 398, 417, 427, 486, 509, 555, 615, 623, 635, 652, 713, 738, 792, 832, 849, 863, 923, 950, 966, 972, 1002, 1012, 1035, 1096, 1106, 1145, 1199, 1242, 1248, 1308, 1321, 1347, 1358, 1364, 1411, 1473, 1478, 1561, 1600, 1634, 1658, 1676, 1697, 1769, 3047, 3086, 3103, 3166, 3166, 3182, 3185, 3568, 3599, 3670, 3749
Zero-point energy: 509 kJ/mol
Entropy at 298.15 K (vibrations below 60 cm^-1 counted as 60): 464.3 J/(mol K)
Rotational constants (GHz): 1.647, 0.376, 0.344

**O=C(Cc1ccc(F)cc1)NO, C8H8FNO2**

20
C8H8FNO2
C 0.9145 -0.3105 -2.2703
H -0.0264 -3.3081 -0.9943
C -0.6693 -1.3828 -0.2480
H -1.6375 1.8306 0.0405
O 1.3917 1.2447 3.0384
H 1.1837 0.3279 1.2674
C 0.0290 -2.2348 -1.0955
H -1.2833 -1.8015 0.5379
H 0.2758 1.5965 -1.5404
F 1.4803 -2.4917 -2.9206
C -0.5385 1.3632 1.7612
C -1.3239 0.9182 0.5462
H 0.7917 1.9397 3.3726
N 0.6236 0.7178 2.0061
H -2.2289 0.4413 0.9235
C -0.5917 0.0021 -0.3946
C 0.2079 0.5241 -1.4121
C 0.8083 -1.6779 -2.0932
O -0.9380 2.2189 2.5399
H 1.5311 0.0821 -3.0647

Vibrational wavenumbers, cm⁻¹: 30, 38, 60, 169, 214, 277, 300, 362, 366, 405, 420, 425, 483, 507, 559, 624, 648, 661, 739, 792, 835, 852, 871, 938, 961, 977, 980, 1036, 1095, 1113, 1179, 1201, 1230, 1270, 1273, 1320, 1333, 1339, 1437, 1450, 1473, 1555, 1576, 1642, 1661, 1720, 3066, 3115, 3182, 3187, 3219, 3219, 3566, 3640
Zero-point energy: 398 kJ/mol
Entropy at 298.15 K (vibrations below 60 cm^-1 counted as 60): 430.8 J/(mol K)
Rotational constants (GHz): 2.198, 0.454, 0.435

**FC/C=C/c1cccc(C2CC2)c1, C12H13F**

26
C12H13F
C -4.0012 -0.6899 -1.2530
H -2.3116 -2.2797 0.0519
C 1.5661 0.1492 0.5017
H 1.2105 2.1539 -1.3801
C -1.8486 -1.3338 -0.2126
C 1.9921 2.4239 -0.6855
H -2.1621 0.5018 -1.2125
C 1.5505 -2.1944 1.1067
H -0.2927 0.9072 -0.2479
C -0.4526 -1.1801 0.2125
C 0.2315 0.0347 0.1202
H 2.8199 2.9648 -1.1171
C 2.3003 1.4350 0.4104
H 3.3370 1.3727 0.7096
H 2.1655 3.4895 1.2558
C 1.6035 2.7361 0.7256
C 0.2206 -2.2941 0.7201
H 3.2569 -0.9079 1.2948
H -0.3017 -3.2379 0.8035
H -4.6611 0.0679 -0.8301
H -4.3269 -1.6761 -0.9252
F -4.1599 -0.6262 -2.6366
C 2.2201 -0.9831 0.9939
C -2.5805 -0.4449 -0.8926
H 0.5584 2.6724 0.9904
H 2.0660 -3.0610 1.4961

Vibrational wavenumbers, cm⁻¹: 25, 62, 70, 88, 113, 156, 197, 266, 316, 346, 364, 406, 448, 508, 545, 606, 631, 705, 724, 791, 795, 830, 844, 894, 897, 914, 939, 958, 988, 994, 1004, 1017, 1037, 1052, 1075, 1089, 1110, 1134, 1144, 1178, 1188, 1207, 1227, 1252, 1265, 1299, 1321, 1351, 1355, 1412, 1420, 1476, 1479, 1509, 1515, 1532, 1630, 1655, 1710, 3054, 3109, 3140, 3144, 3147, 3169, 3172, 3175, 3179, 3181, 3202, 3230, 3244
Zero-point energy: 569 kJ/mol
Entropy at 298.15 K (vibrations below 60 cm^-1 counted as 60): 462.2 J/(mol K)
Rotational constants (GHz): 1.157, 0.409, 0.316

**FC/C=C\c1cccc(C2CC2)c1, C12H13F**

26
C12H13F
C -0.4260 -1.3232 2.5401
H 1.0417 2.3957 2.0990
H -0.6592 -1.7446 3.5079
H 0.1106 2.3638 -0.8449
H -1.0154 -3.0811 1.4586
C -0.5754 -2.3318 -1.0705
H -0.3697 -3.3922 -0.9726
F -0.4190 0.2534 -3.0819
H -1.7879 0.0127 -1.6274
H -1.1338 -2.6087 -3.0598
C -1.0354 -1.8953 -2.2520
H 0.2374 0.5494 3.3535
C -0.6249 -2.0743 1.3916
C 0.9754 1.8924 1.1445
C -0.3374 -1.5264 0.1368
H -2.2738 -0.4792 -3.2663
H 2.3895 1.3945 -0.4857
H 0.5711 3.8306 0.1342
H 2.8687 2.8613 0.4855
H 0.4661 0.1610 -0.9022
C 0.0791 -0.0295 2.4529
C 0.1919 -0.2368 0.0658
C 2.0787 2.2016 0.1610
C 0.4026 0.5265 1.2159
C -1.4689 -0.4968 -2.5345
C 0.7140 2.7769 -0.0495

Vibrational wavenumbers, cm⁻¹: 38, 68, 72, 116, 126, 170, 225, 265, 349, 357, 396, 430, 472, 526, 543, 621, 672, 710, 719, 768, 795, 815, 834, 890, 904, 936, 947, 955, 974, 992, 1001, 1012, 1025, 1052, 1079, 1082, 1106, 1111, 1133, 1179, 1188, 1208, 1224, 1249, 1264, 1287, 1314, 1355, 1399, 1418, 1451, 1471, 1477, 1509, 1523, 1533, 1628, 1654, 1689, 3072, 3127, 3143, 3146, 3148, 3169, 3173, 3180, 3181, 3190, 3200, 3230, 3243
Zero-point energy: 571 kJ/mol
Entropy at 298.15 K (vibrations below 60 cm^-1 counted as 60): 451.3 J/(mol K)
Rotational constants (GHz): 0.937, 0.699, 0.428

**CC(C)(C)C(C)(C)c1ncon1, C9H16N2O**

28
C9H16N2O
C -0.6035 1.4469 1.7083
C 0.0435 -1.0065 -1.1859
H -0.4589 2.4105 1.2192
H 0.3121 -1.8396 1.2475
H -2.4189 -0.2075 -0.0995
C 0.0952 0.3108 0.9563
H 1.8721 0.3776 2.1638
N 1.3524 -1.3815 -1.4475
H -0.1144 -0.9397 2.6992
C 1.1945 -2.5529 -1.9622
N -0.8390 -1.9026 -1.5339
H 1.9520 -3.2295 -2.3190
H 1.9144 1.5064 0.8155
H -1.6729 1.2710 1.8113
H -0.1809 1.5207 2.7110
H -1.3386 -1.2593 1.4709
H -0.0473 1.4542 -2.3654
H -2.1286 1.5079 -0.4184
C -0.2888 -1.0117 1.6252
H 1.4321 1.2438 -1.4293
O -0.0693 -2.9538 -2.0565
H -2.1460 0.3446 -1.7430
C 1.6064 0.5046 1.1133
H 2.1712 -0.2170 0.5271
C -1.8522 0.4957 -0.7060
C -0.3386 0.3073 -0.5588
H 0.1906 2.3844 -0.8883
C 0.3615 1.4153 -1.3553

Vibrational wavenumbers, cm⁻¹: 59, 87, 127, 216, 239, 255, 257, 280, 293, 305, 315, 330, 357, 371, 383, 411, 413, 488, 515, 596, 627, 742, 789, 864, 906, 911, 946, 950, 954, 962, 970, 978, 990, 1024, 1052, 1056, 1154, 1171, 1191, 1202, 1258, 1271, 1276, 1310, 1368, 1400, 1404, 1410, 1421, 1438, 1486, 1489, 1493, 1496, 1499, 1504, 1513, 1514, 1518, 1529, 1535, 1593, 3032, 3034, 3038, 3044, 3055, 3103, 3104, 3108, 3113, 3116, 3121, 3132, 3137, 3139, 3146, 3273
Zero-point energy: 641 kJ/mol
Entropy at 298.15 K (vibrations below 60 cm^-1 counted as 60): 446.4 J/(mol K)
Rotational constants (GHz): 1.580, 0.726, 0.691

**O=[N+]([O-])[C@@H](Cc1ncc(Br)o1)C[C@@H]1CCCCCO1, C12H17BrN2O4**

36
C12H17BrN2O4
C 2.5291 -2.4212 1.3738
H -2.9935 0.4838 -0.5060
O -2.7146 -0.9207 1.6805
O -2.3646 1.1285 2.2690
Br 0.2327 5.2050 -3.7087
N -2.3837 0.2308 1.4454
C -1.3052 2.4033 -1.4740
C -0.6247 3.7232 -3.0223
C -1.1069 -0.5210 -0.5559
H -1.4961 2.5068 -4.6197
H -1.1579 -0.4650 -1.6430
C 0.3420 -0.3755 -0.1081
C -2.0325 0.5534 0.0031
H 1.2979 -1.4113 -1.6840
H 0.6488 -2.4830 -0.4667
O -0.6133 3.5578 -1.6693
C 0.3734 -1.2847 2.1425
H 3.2436 -2.1553 -0.6233
H 1.7131 -2.4131 3.3604
N -1.7294 1.8531 -2.5633
C 1.1884 -1.5420 -0.6053
H 2.3245 -0.8502 2.8396
H 2.0717 -3.3967 1.1816
H 3.5515 -2.6199 1.6998
C 2.5617 -1.6449 0.0584
H -0.2024 -2.0943 1.6846
O 0.4126 -0.1421 1.2922
H 2.9692 -0.6440 0.2225
H -2.2202 2.6541 0.4065
H -1.5007 -1.4922 -0.2582
H -0.1669 -0.9693 3.0348
H -0.5777 2.0665 0.4920
H 0.7596 0.5394 -0.5375
C -1.5089 1.9774 -0.0656
C -1.2968 2.6974 -3.5821
C 1.7762 -1.7341 2.5066

Vibrational wavenumbers, cm⁻¹: 12, 31, 44, 66, 82, 86, 102, 113, 156, 184, 212, 223, 247, 273, 301, 314, 346, 353, 371, 386, 426, 473, 502, 533, 548, 569, 628, 659, 682, 717, 760, 790, 827, 841, 844, 864, 872, 900, 913, 957, 962, 986, 989, 1000, 1017, 1048, 1060, 1096, 1122, 1128, 1144, 1152, 1157, 1173, 1194, 1212, 1227, 1245, 1272, 1284, 1289, 1307, 1321, 1334, 1340, 1357, 1372, 1389, 1390, 1401, 1404, 1407, 1414, 1422, 1432, 1477, 1481, 1490, 1492, 1493, 1498, 1515, 1575, 1606, 1623, 3016, 3021, 3030, 3030, 3031, 3032, 3069, 3073, 3074, 3077, 3078, 3083, 3091, 3094, 3122, 3123, 3289
Zero-point energy: 771 kJ/mol
Entropy at 298.15 K (vibrations below 60 cm^-1 counted as 60): 578.1 J/(mol K)
Rotational constants (GHz): 0.503, 0.130, 0.113